Isomers (calculated, gas phase, 298.15 K):

C7H9BrO (±1.7 kJ/mol)

isomer: enthalpy above the lowest of these (kJ/mol)
- CC[C@@H](Br)c1ccco1: 0
- CC(C)c1ccc(Br)o1: 13
- CC(C)c1cocc1Br: 22
- C=C(/C=C/Br)CC(C)=O: 51
- O=C(/C=C\C1CC1)CBr: 98
- CC#CC[C@@H](Br)C(C)=O: 102
- O=C[C@@H](Br)/C=C\C1CC1: 122
- CC#CC[C@@H](Br)[C@@H]1CO1: 217

C12H14BrN (±3 kJ/mol)

- Nc1ccc([C@@H]2C=CCC[C@H]2Br)cc1: 0
- C=C[C@@H](Br)N/C=C\Cc1ccccc1: 104
- C=C[C@@H](Br)C[C@@H](C=C)c1ccncc1: 119

C5H8BNO4 (±0.9 kJ/mol)

- O=C1N[C@@H]([C@@H]2CO2)[C@H]1B(O)O: 0
- O=C1N[C@@H]([C@H]2CO2)[C@@H]1B(O)O: 1
- O=C1N[C@@H]([C@@H]2CO2)[C@@H]1B(O)O: 1
- O=C1N[C@@H]([C@H]2CO2)[C@H]1B(O)O: 3